Calculated geometry (gas phase, Å, at the energy minimum):

32
C9H17F3NOP
H -0.311 -2.388 0.141
C 1.326 1.537 3.563
C 0.697 1.549 2.199
N -1.412 -2.936 -1.542
C 0.821 1.056 -2.430
H -1.040 -3.864 -1.680
H -0.206 2.158 2.250
C 1.192 0.664 -1.004
H 1.775 1.459 -0.536
C -1.379 -0.337 2.210
H 1.406 2.039 1.533
H -1.820 -1.263 1.844
H 0.565 -2.113 -1.350
O -1.238 -0.219 -2.250
H 0.291 2.011 -2.423
H -1.643 -2.558 -2.451
C -0.079 0.382 -0.197
H 1.715 1.175 -3.044
H 1.828 -0.224 -1.014
P 0.321 -0.147 1.537
F 2.523 0.943 3.561
C -0.079 -0.000 -3.041
F 0.567 0.895 4.464
H 0.477 -0.936 -3.174
F 1.508 2.782 4.028
H -0.449 0.310 -4.016
H -1.949 -0.664 -0.448
C -0.964 -0.645 -0.914
H -2.024 0.498 1.931
C -0.431 -2.072 -0.897
H -1.321 -0.397 3.295
H -0.668 1.306 -0.146

Structure: C[P@](CC(F)(F)F)[C@H]1CCCO[C@H]1CN

32
C9H17F3NOP
C -2.442 -1.413 -0.628
P -0.656 -1.112 -0.936
C 0.439 -3.630 -0.343
C -1.478 1.462 -0.162
H 3.255 -0.619 1.311
N 2.369 -0.151 1.180
H 2.107 -0.680 -0.828
H 0.541 4.145 0.643
H -2.659 -2.433 -0.944
H -0.278 0.198 1.107
C -0.355 0.441 0.043
H 0.877 1.325 -1.471
H -2.423 1.075 0.218
F 1.459 -3.477 -1.197
F 0.834 -4.523 0.577
C 2.205 0.224 -0.223
H 0.211 3.511 -0.979
C 0.228 3.262 0.090
H -3.050 -0.739 -1.228
H -0.709 -2.554 1.058
F -0.565 -4.203 -1.029
H 2.398 0.693 1.738
H -2.712 -1.304 0.424
H 0.903 -1.898 0.773
H 3.049 0.794 -0.621
C 0.029 -2.333 0.286
C 0.967 1.080 -0.403
C -1.137 2.777 0.532
H -1.613 1.642 -1.234
H -1.126 2.629 1.614
H -1.888 3.536 0.308
O 1.220 2.277 0.324

Structure: C[P@](CC(F)(F)F)[C@@H]1CCCO[C@H]1CN

26
C9H7ClF4N3OP
C 2.772 0.241 -1.566
H -1.957 0.304 -1.163
F -4.421 0.518 -0.294
F -3.371 2.372 -0.598
C 2.851 -1.117 -1.459
H -2.183 -0.508 0.392
H 0.210 -3.973 0.590
C 1.696 0.969 -0.944
P -0.593 1.367 0.537
F 3.833 -1.796 -2.028
H -1.377 1.288 2.814
C -2.083 0.462 -0.092
C 1.857 -1.798 -0.726
C 0.811 -1.070 -0.118
N 0.595 -3.110 0.245
N 1.696 -3.108 -0.477
N 0.005 -1.953 0.505
C 0.704 0.343 -0.211
O 1.740 2.299 -1.135
H -0.631 -0.266 2.367
H 0.383 1.150 2.729
C -3.359 1.231 0.100
Cl 3.962 1.095 -2.452
C -0.553 0.816 2.282
F -3.560 1.555 1.387
H 0.972 2.689 -0.687

Structure: C[P@](CC(F)(F)F)c1c(O)c(Cl)c(F)c2n[nH]nc12

26
C6H7F3N3O5PS
O -0.062 -3.412 0.783
P -1.831 1.734 -0.281
H -0.951 3.097 -2.059
F -2.098 3.858 1.921
H 2.040 -3.936 -1.758
C -2.071 2.592 2.369
C -0.865 3.122 -0.974
N 1.811 -3.480 -0.888
O -0.886 -0.847 -0.281
S 0.210 -3.282 -0.596
N 0.138 0.399 -1.795
H 0.187 3.071 -0.701
O 2.556 -1.899 0.596
O -0.436 -4.065 -1.586
O 3.978 -2.999 -0.776
H -0.201 2.022 1.556
H -1.329 0.689 1.859
C -0.001 -1.572 -0.989
H -1.302 4.048 -0.608
N 0.628 -0.909 -1.892
F -1.581 2.626 3.612
F -3.337 2.177 2.449
C -0.742 0.389 -0.844
C -1.241 1.707 1.480
C 2.776 -2.704 -0.263
H 4.613 -2.426 -0.331

Structure: C[P@](CC(F)(F)F)c1nnc(S(=O)(=O)NC(=O)O)o1

19
C5H7F3N3P
C 2.063 1.086 0.722
H 1.781 0.665 1.685
H -0.432 2.511 0.662
P 0.773 0.785 -0.542
H -0.266 -3.992 -0.982
F -2.968 1.912 0.380
C -1.946 1.476 -0.364
C -0.003 -3.066 -0.504
N 0.158 -1.891 -1.164
H 2.222 2.160 0.810
C -0.661 1.475 0.412
N 0.516 -1.574 0.969
H 2.992 0.627 0.391
H -0.808 0.911 1.333
C 0.479 -0.979 -0.201
F -2.271 0.247 -0.796
N 0.210 -2.905 0.776
H 0.040 -1.710 -2.145
F -1.881 2.264 -1.443

Structure: C[P@](CC(F)(F)F)c1nnc[nH]1

32
C11H11F3N3O2PS
F 1.815 -4.156 0.068
H 1.195 4.458 -1.870
C -1.383 -0.893 -1.053
C -1.882 -0.369 -2.217
H -0.722 -3.001 3.858
H 1.587 -3.524 2.543
F 2.130 -2.060 -0.321
H -0.082 -1.331 3.822
S -0.777 3.498 -2.149
N 0.576 0.229 1.887
C -0.749 -2.043 3.339
C 0.268 2.046 0.502
F 3.565 -3.170 0.842
N 0.763 1.548 1.608
C -1.677 0.989 -2.535
H 1.992 -1.805 2.338
C 2.255 -3.016 0.615
P -0.281 -2.313 1.588
H 0.439 3.102 0.361
N 0.849 3.628 -2.332
C -0.103 -0.539 1.069
C -0.665 -0.066 -0.157
H -1.527 -1.935 -0.808
C 1.514 -2.667 1.874
H -2.431 -0.995 -2.905
C -0.461 1.293 -0.458
C -0.979 1.805 -1.678
H 1.130 3.571 -3.300
H -1.769 -1.665 3.376
O -1.412 3.652 -3.416
H -2.063 1.404 -3.454
O -1.116 4.325 -1.036

Structure: C[P@](CC(F)(F)F)c1nncc2c(S(N)(=O)=O)cccc12